Reaction thermochemistry (computed, gas phase, 298.15 K, ±0.5 kcal/mol)

reaction: type; reaction enthalpy (kcal/mol)
CC1C=CC1 -> C1=CC2CC12 + [H][H]: reverse of the opening of the three-membered ring with hydrogen; 47.2
ClC1C2C=CC12 + Cl -> C1=CC2CC12 + ClCl: reverse of the chlorination of a saturated carbon; 29.4
C1CC2CC12 -> C1=CC2CC12 + [H][H]: reverse of the hydrogenation of the C=C bond; 41.2
BrC1C(Br)C2CC12 -> C1=CC2CC12 + BrBr: reverse of the addition of bromine to the C=C bond; 43.4
CC(O)C1C2C=CC21 -> C=CC1C2C=CC12 + O: reverse of the addition of water to the C=C bond; 12.9
BrCC(Br)C1C2C=CC21 -> C=CC1C2C=CC12 + BrBr: reverse of the addition of bromine to the C=C bond; 29.7
C=CC1CC=CC1 -> C=CC1C2C=CC12 + [H][H]: reverse of the opening of the three-membered ring with hydrogen; 70.1
CCC1C2C=CC21 -> C=CC1C2C=CC12 + [H][H]: reverse of the hydrogenation of the C=C bond; 30.8
CC(C)C1C2CCC21 -> CC(C)C1C2C=CC21 + [H][H]: reverse of the hydrogenation of the C=C bond; 40.6
CC(CCl)C1C2C=CC21 + Cl -> CC(C)C1C2C=CC21 + ClCl: reverse of the chlorination of a saturated carbon; 28.7
CC(C)C1C2C=CC21Cl + Cl -> CC(C)C1C2C=CC21 + ClCl: reverse of the chlorination of a saturated carbon; 28.6
CC1C2C=CC12 + CCC -> CC(C)C1C2C=CC21 + C: reverse of the exchange of groups with methane; -4.6
CCC1CC=CC1 -> CCC1C2C=CC21 + [H][H]: reverse of the opening of the three-membered ring with hydrogen; 69.3
CC(Cl)C1C2C=CC21 + Cl -> CCC1C2C=CC21 + ClCl: reverse of the chlorination of a saturated carbon; 31.2
CCC1C2CC(Cl)C12 -> CCC1C2C=CC21 + Cl: reverse of the addition of hydrogen chloride to the C=C bond; 29.3
CCC1C2CCC12 -> CCC1C2C=CC21 + [H][H]: reverse of the hydrogenation of the C=C bond; 40.5
COC(=O)C1C2C(Br)C(Br)C12 -> COC(=O)C1C2C=CC21 + BrBr: reverse of the addition of bromine to the C=C bond; 43.8
COC(=O)CC1C=CC1 -> COC(=O)C1C2C=CC21 + [H][H]: reverse of the opening of the three-membered ring with hydrogen; 45.9
COC(=O)C1C2CCC21 -> COC(=O)C1C2C=CC21 + [H][H]: reverse of the hydrogenation of the C=C bond; 43.0
COC(=O)C1C2CC(Cl)C21 -> COC(=O)C1C2C=CC21 + Cl: reverse of the addition of hydrogen chloride to the C=C bond; 30.7
ClC1C2CCC12 -> ClC1C2C=CC12 + [H][H]: reverse of the hydrogenation of the C=C bond; 41.9
ClC1C2C=CC12Cl + Cl -> ClC1C2C=CC12 + ClCl: reverse of the chlorination of a saturated carbon; 26.3
ClC1(Cl)C2C=CC21 + Cl -> ClC1C2C=CC12 + ClCl: reverse of the chlorination of a saturated carbon; 25.3
OC1C2C=CC12 + Cl -> ClC1C2C=CC12 + O: reverse of the exchange of chlorine for hydroxyl; -4.4